**Proton affinities (computed, isolated molecules, 298.15 K, machine-learned potential, ±0.5 kcal/mol)**

**COP(=O)(OC)Oc1cccc(C)c1**

ion formed: atom | proton affinity (kcal/mol)
COP(=[OH+])(OC)Oc1cccc(C)c1: O | 214.0
COP(=O)(Oc1cccc(C)c1)[OH+]C: O | 185.3
COP(=O)(OC)[OH+]c1cccc(C)c1: O | 184.9

**O=C(C=CCC1CC1)CBr**

[OH+]=C(C=CCC1CC1)CBr: O | 204.7

**ONc1cccnn1**

ONc1cccn[nH+]1: N | 224.8
ONc1ccc[nH+]n1: N | 223.1
O[NH2+]c1cccnn1: N | 199.3